# Computed electron affinities of radicals (gas phase, 298.15 K, ±2 kJ/mol)

| radical | anion | electron affinity (kJ/mol) |
| --- | --- | --- |
| [C]#CC1CCCCC1S(C)(=O)=O | [C-]#CC1CCCCC1S(C)(=O)=O | 345 |
| C#CC1CCCC[C]1S(C)(=O)=O | C#CC1CCCC[C-]1S(C)(=O)=O | 197 |
| C#CC1CCCCC1S([CH2])(=O)=O | C#CC1CCCCC1S([CH2-])(=O)=O | 216 |